Distorted molecules: calculated forces (eV/Å, ±0.009) and positions (Å); atoms in the order of the SMILES, hydrogens last

C=C(C)CC(=O)C[C@@H](O)c1ccc(C#N)cc1

Energy above the relaxed shape: 7.264 eV

{"atoms": ["C", "C", "C", "C", "C", "O", "C", "C", "O", "C", "C", "C", "C", "C", "N", "C", "C", "H", "H", "H", "H", "H", "H", "H", "H", "H", "H", "H", "H", "H", "H", "H"],
 "forces": [[1.969, -1.051, -7.948], [-2.177, 21.001, -0.845], [-0.123, -16.604, 9.64], [-1.082, 2.459, -1.298], [1.404, 2.558, 0.352], [1.133, -2.283, -0.648], [-2.422, 2.309, 1.822], [-2.827, 3.792, -7.164], [1.137, 0.946, 1.921], [0.363, 2.648, 3.174], [-6.134, -5.357, 4.457], [2.887, 1.445, -2.647], [0.614, 5.625, 8.233], [2.222, 2.252, -0.135], [-2.299, -3.198, -0.779], [-0.132, -1.385, -4.247], [3.22, 0.794, -3.905], [-0.7, -0.687, 3.45], [0.226, -1.947, 1.069], [0.41, -0.7, -0.47], [-0.135, 0.324, -0.65], [0.331, -0.114, -3.109], [-0.014, -0.522, -0.492], [0.323, -1.592, 1.049], [0.529, -0.787, -0.132], [0.894, -1.627, -1.349], [0.44, -5.264, 5.464], [-0.935, -1.842, -1.079], [2.423, 0.698, -2.321], [-0.427, -0.41, -1.784], [-0.817, -0.815, 0.8], [-0.3, -0.664, -0.428]],
 "positions": [[-3.519, -0.519, 1.355], [-3.139, -1.649, 0.444], [-3.172, -2.82, 0.754], [-2.728, -1.248, -0.924], [-1.277, -1.462, -1.098], [-0.862, -2.498, -1.501], [-0.278, -0.286, -0.799], [1.234, -0.648, -0.56], [1.647, -1.184, -1.842], [1.939, 0.546, -0.249], [1.85, 1.252, 1.001], [2.352, 2.362, 1.501], [3.181, 2.886, 0.374], [3.848, 4.151, 0.815], [4.484, 5.128, 1.098], [3.431, 2.388, -0.777], [2.667, 1.233, -1.093], [-3.637, -0.586, 2.346], [-3.561, 0.532, 0.864], [-2.181, -3.26, 0.751], [-3.852, -3.584, 0.379], [-3.389, -2.885, 2.007], [-3.254, -1.862, -1.633], [-2.977, -0.162, -1.245], [-0.454, 0.516, -1.552], [-0.716, 0.338, 0.121], [1.086, -1.253, 0.152], [0.994, -1.851, -1.866], [1.001, 0.765, 1.834], [2.39, 2.746, 2.563], [4.088, 2.917, -1.515], [2.861, 0.911, -2.094]]}

OCCCOC[SiH3]

Energy above the relaxed shape: 0.172 eV

{"atoms": ["O", "C", "C", "C", "O", "C", "Si", "H", "H", "H", "H", "H", "H", "H", "H", "H", "H", "H", "H"],
 "forces": [[1.032, -0.024, 0.655], [-1.014, 0.541, -1.523], [0.393, 0.423, 0.442], [-1.068, -0.396, -1.309], [1.483, 0.297, 1.111], [-0.122, -1.475, 0.502], [-0.929, 0.589, -0.581], [0.187, -0.059, -0.049], [-0.045, 0.046, 0.114], [-0.421, -0.433, 0.625], [-0.236, -0.101, -0.001], [0.121, -0.197, -0.07], [0.036, 0.361, 0.073], [-0.443, -0.143, 0.235], [-0.033, 0.57, -0.165], [0.458, 0.354, -0.351], [0.034, -0.051, 0.408], [0.466, 0.194, -0.213], [0.101, -0.491, 0.098]],
 "positions": [[0.778, -1.658, -1.625], [-0.545, -1.428, -1.931], [-0.952, 0.042, -1.85], [-1.058, 0.543, -0.407], [0.135, 0.323, 0.235], [0.119, 0.786, 1.589], [1.813, 0.454, 2.408], [0.93, -1.21, -0.785], [-0.671, -1.762, -2.967], [-1.22, -2.023, -1.347], [-0.183, 0.635, -2.363], [-1.918, 0.234, -2.325], [-1.346, 1.59, -0.394], [-1.836, -0.022, 0.096], [-0.158, 1.826, 1.658], [-0.671, 0.223, 2.156], [1.716, 0.978, 3.764], [2.794, 1.226, 1.675], [2.126, -0.957, 2.343]]}

CC(=O)/C=C\[C@@H]1C[C@H]1OC(C)=O

Energy above the relaxed shape: 0.335 eV

{"atoms": ["C", "C", "O", "C", "C", "C", "C", "C", "O", "C", "C", "O", "H", "H", "H", "H", "H", "H", "H", "H", "H", "H", "H", "H"],
 "forces": [[0.023, 0.005, -0.007], [-0.007, -0.025, -0.055], [0.005, 0.002, 0.055], [0.02, 0.008, -0.013], [-0.323, -0.134, -0.072], [-0.813, 0.006, -0.793], [1.221, 2.36, 5.2], [-0.603, -1.449, -0.577], [0.266, 0.187, 0.027], [-0.04, -0.036, -0.068], [0.021, 0.02, 0.0], [0.003, -0.001, 0.036], [-0.014, 0.004, 0.016], [-0.002, -0.007, -0.004], [0.003, 0.003, -0.004], [0.004, 0.021, -0.001], [0.002, 0.002, 0.02], [0.163, 0.107, 0.027], [0.892, 0.067, -1.484], [-0.566, -1.002, -2.309], [-0.244, -0.14, 0.015], [-0.005, 0.005, -0.006], [-0.003, 0.005, 0.011], [-0.001, -0.005, -0.015]],
 "positions": [[-2.834, 2.402, -1.868], [-1.634, 1.885, -1.113], [-1.547, 2.011, 0.094], [-0.6, 1.227, -1.945], [0.498, 0.6, -1.489], [0.912, 0.414, -0.099], [2.375, 0.379, 0.134], [1.652, -0.849, 0.245], [1.424, -1.399, 1.521], [0.4, -2.286, 1.576], [0.204, -2.778, 2.977], [-0.236, -2.618, 0.612], [-3.522, 2.884, -1.182], [-3.332, 1.576, -2.376], [-2.516, 3.109, -2.635], [-0.765, 1.253, -3.014], [1.158, 0.164, -2.234], [0.26, 0.804, 0.664], [3.1, 0.589, -0.577], [2.672, 0.848, 1.183], [1.803, -1.584, -0.531], [1.107, -3.283, 3.317], [0.029, -1.933, 3.639], [-0.638, -3.459, 3.006]]}

COC[C@@H](N)C(=O)NCC(F)F

Energy above the relaxed shape: 10.785 eV

{"atoms": ["C", "O", "C", "C", "N", "C", "O", "N", "C", "C", "F", "F", "H", "H", "H", "H", "H", "H", "H", "H", "H", "H", "H", "H"],
 "forces": [[7.195, -14.528, -5.076], [-3.085, 0.786, 2.151], [5.72, 0.731, -2.176], [0.908, 1.724, -8.758], [2.937, 1.464, -2.934], [-11.731, -4.176, 5.766], [3.537, -0.615, -1.102], [3.568, 2.629, -2.586], [2.85, 8.557, -4.227], [-3.551, -23.556, -7.405], [-3.307, 1.037, 5.252], [-0.359, 2.604, 1.399], [-7.624, 12.903, 4.289], [0.701, 0.236, -1.025], [0.626, 0.903, 1.145], [-0.234, -1.187, 0.22], [0.698, 0.613, 2.422], [0.89, -1.579, 2.42], [-3.663, -1.412, 1.68], [0.269, 1.961, 2.784], [-1.51, -1.517, 1.584], [0.108, -3.876, 1.447], [0.494, 0.21, 1.499], [4.563, 16.088, 1.233]],
 "positions": [[3.074, 2.224, -0.539], [2.252, 1.287, -1.29], [0.882, 1.122, -0.44], [0.16, 0.115, -1.162], [0.886, -1.183, -1.464], [-1.013, 0.093, -0.478], [-1.933, 0.944, -0.237], [-1.365, -1.287, 0.051], [-2.427, -1.657, 1.052], [-2.061, -0.816, 2.549], [-3.197, -1.307, 2.917], [-1.067, -1.83, 2.866], [2.657, 2.909, -0.232], [3.362, 1.697, 0.416], [3.822, 2.313, -1.33], [0.502, 2.151, -0.3], [1.235, 0.471, 0.312], [-0.188, 0.698, -2.239], [1.94, -0.773, -1.848], [0.558, -1.702, -2.402], [-0.45, -1.702, -0.254], [-2.563, -2.639, 0.902], [-3.313, -1.234, 0.489], [-1.82, -0.001, 2.567]]}

CS(=O)(=O)CC(=O)O/N=C/C(N)=O

Energy above the relaxed shape: 0.237 eV

{"atoms": ["C", "S", "O", "O", "C", "C", "O", "O", "N", "C", "C", "N", "O", "H", "H", "H", "H", "H", "H", "H", "H"],
 "forces": [[-0.016, -0.003, -0.057], [0.504, 0.179, -0.262], [0.009, 0.099, -0.156], [0.011, 0.021, 0.236], [-5.276, -2.361, -0.51], [0.573, 0.591, 0.03], [-0.025, 0.174, 0.313], [-0.018, -0.13, 0.056], [0.012, -0.04, -0.034], [-0.007, 0.012, -0.002], [0.02, -0.008, 0.022], [-0.023, -0.016, -0.056], [-0.018, 0.012, -0.008], [0.008, -0.015, -0.007], [0.008, -0.022, 0.002], [-0.015, 0.002, -0.011], [0.946, -0.193, 0.358], [3.286, 1.684, 0.037], [-0.003, 0.008, 0.005], [0.019, 0.008, 0.032], [0.004, 0.0, 0.009]],
 "positions": [[-2.613, 1.754, 0.516], [-1.236, 0.655, 0.422], [-1.712, -0.679, 0.629], [-0.205, 1.194, 1.264], [-0.649, 0.856, -1.304], [-0.681, -0.509, -2.035], [-1.424, -0.795, -2.925], [0.295, -1.391, -1.679], [1.012, -0.943, -0.558], [1.876, -1.798, -0.191], [2.735, -1.483, 0.997], [2.37, -0.407, 1.718], [3.693, -2.196, 1.233], [-2.948, 1.71, 1.55], [-2.289, 2.761, 0.266], [-3.394, 1.402, -0.152], [-1.468, 1.423, -1.815], [0.24, 1.311, -1.296], [2.04, -2.742, -0.696], [2.911, -0.194, 2.534], [1.525, 0.11, 1.523]]}

C=C[C@@H](N/C=C\[S@@](C)=O)c1ccc(N)cc1

Energy above the relaxed shape: 0.624 eV

{"atoms": ["C", "C", "C", "N", "C", "C", "S", "C", "O", "C", "C", "C", "C", "N", "C", "C", "H", "H", "H", "H", "H", "H", "H", "H", "H", "H", "H", "H", "H", "H", "H", "H"],
 "forces": [[0.002, 0.0, -0.004], [-0.01, 0.017, 0.044], [0.011, -0.073, -0.08], [-0.02, -0.019, 0.666], [0.13, -0.592, 2.678], [-0.028, 6.684, -8.077], [0.069, -0.706, 0.746], [-0.071, -0.116, -0.078], [0.05, -0.376, -0.211], [-0.019, -0.021, 0.006], [-0.001, -0.034, -0.008], [-0.002, 0.024, 0.006], [0.046, 0.025, -0.004], [0.026, 0.005, -0.004], [-0.048, -0.014, 0.015], [0.024, 0.019, -0.018], [0.012, 0.002, 0.002], [-0.007, -0.007, 0.003], [0.011, -0.001, -0.006], [0.001, 0.0, 0.027], [0.022, 0.059, 0.013], [-0.023, -0.014, -0.204], [-0.146, -4.87, 4.527], [-0.019, 0.019, -0.016], [-0.021, 0.007, -0.014], [0.04, -0.014, -0.008], [0.014, 0.009, -0.004], [-0.008, -0.004, 0.002], [-0.017, -0.022, -0.01], [-0.01, 0.0, 0.005], [0.01, 0.012, 0.001], [-0.012, 0.001, 0.007]],
 "positions": [[-2.933, 1.445, -0.017], [-2.112, 1.057, -0.991], [-0.614, 0.944, -0.864], [-0.12, 1.306, 0.462], [-0.146, 0.41, 1.486], [-0.072, 0.611, 2.893], [-0.101, 2.35, 3.41], [1.652, 2.725, 3.241], [-0.781, 3.208, 2.386], [-0.091, -0.413, -1.287], [1.248, -0.546, -1.656], [1.778, -1.776, -2.011], [0.973, -2.92, -2.009], [1.518, -4.169, -2.306], [-0.365, -2.794, -1.641], [-0.886, -1.555, -1.284], [-3.996, 1.523, -0.196], [-2.57, 1.709, 0.967], [-2.509, 0.821, -1.972], [-0.177, 1.677, -1.55], [-0.32, 2.259, 0.758], [-0.199, -0.631, 1.191], [-0.085, -0.076, 3.548], [1.791, 3.763, 3.534], [2.214, 2.064, 3.899], [1.938, 2.573, 2.203], [1.885, 0.329, -1.657], [2.821, -1.856, -2.29], [0.852, -4.845, -2.638], [2.335, -4.138, -2.893], [-1.0, -3.67, -1.628], [-1.926, -1.483, -0.997]]}

CO[C@@H]1C(=O)N[C@@H]1C1CC1

Energy above the relaxed shape: 0.537 eV

{"atoms": ["C", "O", "C", "C", "O", "N", "C", "C", "C", "C", "H", "H", "H", "H", "H", "H", "H", "H", "H", "H", "H"],
 "forces": [[3.192, -1.112, -0.789], [0.168, -0.092, -0.18], [-0.028, 0.041, -0.032], [0.0, 0.014, 0.047], [0.001, -0.006, -0.013], [0.006, -0.062, -0.05], [-0.001, 0.012, -0.002], [-0.001, -0.016, -0.017], [0.007, -0.007, 0.011], [-0.017, -0.01, 0.009], [-3.667, 1.339, 1.075], [0.194, -0.032, -0.045], [0.158, -0.107, -0.025], [-0.024, -0.021, -0.004], [-0.001, 0.036, 0.02], [-0.001, -0.002, -0.001], [0.001, 0.005, 0.0], [0.005, 0.01, 0.0], [-0.005, 0.004, 0.0], [0.008, 0.005, 0.001], [0.008, 0.0, -0.005]],
 "positions": [[0.411, -0.928, -2.839], [0.477, -0.666, -1.445], [-0.743, -0.207, -0.957], [-1.101, 1.27, -1.265], [-1.27, 1.933, -2.256], [-1.141, 1.556, 0.07], [-0.7, 0.232, 0.533], [0.634, 0.195, 1.202], [0.948, -0.974, 2.086], [0.688, 0.376, 2.695], [1.587, -1.36, -3.194], [0.162, -0.025, -3.396], [-0.337, -1.697, -3.05], [-1.559, -0.896, -1.193], [-1.285, 2.423, 0.559], [-1.447, -0.265, 1.156], [1.448, 0.603, 0.622], [0.186, -1.731, 2.201], [1.96, -1.347, 2.083], [1.525, 0.917, 3.108], [-0.248, 0.516, 3.217]]}

O=C(CF)C(=O)B(O)O

Energy above the relaxed shape: 0.556 eV

{"atoms": ["O", "C", "C", "F", "C", "O", "B", "O", "O", "H", "H", "H", "H"],
 "forces": [[5.391, -0.622, -0.061], [-8.215, 1.464, 0.224], [1.086, -1.044, -0.205], [0.023, 0.395, 0.088], [0.76, -0.041, 0.011], [0.815, 0.375, 0.083], [-0.322, -0.043, 0.0], [0.1, 0.06, 0.007], [0.054, -0.052, -0.016], [0.141, -0.184, -0.044], [0.127, -0.182, -0.056], [0.045, -0.1, -0.021], [-0.007, -0.027, -0.01]],
 "positions": [[-1.567, -0.723, -0.202], [-0.244, -0.888, -0.22], [0.295, -2.197, -0.513], [-0.651, -3.157, -0.737], [0.585, 0.299, 0.062], [1.779, 0.066, 0.006], [-0.029, 1.755, 0.414], [-1.361, 1.963, 0.456], [0.865, 2.731, 0.667], [0.935, -2.097, -1.39], [0.922, -2.487, 0.332], [-1.848, 1.153, 0.249], [0.441, 3.567, 0.874]]}